**Calculated isomers (gas phase, 298.15 K, from a machine-learned potential, ±0.3 kcal/mol)**

**C8H15F2N**

isomer: ΔH relative to the lowest isomer listed (kcal/mol)
NC[C@@H]1CCCC[C@H]1C(F)F: 0.0
NC[C@@H]1CCCC[C@@H]1C(F)F: 1.8

**C7H6BrN**

C=Cc1cc(Br)ccn1: 0.0
C=Cc1ccnc(Br)c1: 0.6
C=Cc1cccnc1Br: 1.6
Br[C@@H]1Cc2ccncc21: 14.6